Deprotonation enthalpies of CC(=O)Oc1cccc(CN)n1 (calculated, gas phase, 298.15 K, ±0.02 eV)

ion formed: atom, deprotonation enthalpy (eV)
- [CH2-]C(=O)Oc1cccc(CN)n1: C, 15.505
- CC(=O)Oc1cccc(C[NH-])n1: N, 16.633